# Reaction enthalpies from bond strengths, computed (gas phase, 298.15 K, bond dissociation enthalpies in kJ/mol, ±3 kJ/mol)

O=C(O)COC(=O)Cc1ccccc1 + OO → O=C(Cc1ccccc1)OCO + O=C(O)O; broken C-C in O=C(O)COC(=O)Cc1ccccc1 375.6, O-O in OO 209.5; formed C-O in O=C(Cc1ccccc1)OCO 421.8, C-O in O=C(O)O 465.2; ΔH 585.1 - 887.0 = -301.9 kJ/mol

C#CCOCC#C + OO → C#CCOCO + C#CO; broken C-C in C#CCOCC#C 503.8, O-O in OO 209.5; formed C-O in C#CCOCO 412.4, C-O in C#CO 512.3; ΔH 713.3 - 924.7 = -211.4 kJ/mol

NCOC(=S)Cc1ccc([N+](=O)[O-])cc1 + N → NCN + O=[N+]([O-])c1ccc(CC(O)=S)cc1; broken C-O in NCOC(=S)Cc1ccc([N+](=O)[O-])cc1 272.7, N-H in N 448.6; formed C-N in NCN 342.5, O-H in O=[N+]([O-])c1ccc(CC(O)=S)cc1 355.5; ΔH 721.3 - 698.0 = 23.3 kJ/mol